## Bond lengths and angles (calculated, isolated molecules, atoms numbered as in the SMILES, hydrogens last)

### C(=C\C1CC1)/CCc1ccccc1

| bond | length (Å) |
| --- | --- |
| C1=C2 | 1.334 |
| C2-C3 | 1.480 |
| C3-C4 | 1.510 |
| C4-C5 | 1.504 |
| C1-C6 | 1.495 |
| C6-C7 | 1.539 |
| C7-C8 | 1.503 |
| C8:C9 | 1.393 |
| C9:C10 | 1.391 |
| C10:C11 | 1.390 |
| C11:C12 | 1.391 |
| C12:C13 | 1.390 |
| C5-C3 | 1.499 |
| C13:C8 | 1.395 |

| angle | value (degrees) |
| --- | --- |
| C2-C1-C6 | 124.0 |
| C1-C2-C3 | 125.7 |
| C2-C3-C4 | 118.6 |
| C2-C3-C5 | 121.3 |
| C4-C3-C5 | 60.0 |
| C3-C4-C5 | 59.7 |
| C4-C5-C3 | 60.4 |
| C1-C6-C7 | 111.9 |
| C6-C7-C8 | 112.0 |
| C7-C8-C9 | 121.2 |
| C7-C8-C13 | 120.4 |
| C9-C8-C13 | 118.4 |
| C8-C9-C10 | 120.9 |
| C9-C10-C11 | 120.1 |

### CCCOC(=O)[C@@H](O)Cc1ccccc1

| bond | length (Å) |
| --- | --- |
| C1-C2 | 1.522 |
| C2-C3 | 1.509 |
| C3-O4 | 1.443 |
| O4-C5 | 1.331 |
| C5=O6 | 1.207 |
| C5-C7 | 1.515 |
| C7-O8 | 1.403 |
| C7-C9 | 1.536 |
| C9-C10 | 1.503 |
| C10:C11 | 1.395 |
| C11:C12 | 1.391 |
| C12:C13 | 1.390 |
| C13:C14 | 1.391 |
| C14:C15 | 1.390 |
| C15:C10 | 1.396 |

| angle | value (degrees) |
| --- | --- |
| C1-C2-C3 | 113.2 |
| C2-C3-O4 | 107.6 |
| C3-O4-C5 | 115.1 |
| O4-C5-O6 | 124.7 |
| O4-C5-C7 | 112.4 |
| O6-C5-C7 | 122.9 |
| C5-C7-O8 | 109.1 |
| C5-C7-C9 | 110.9 |
| O8-C7-C9 | 111.2 |
| C7-C9-C10 | 112.7 |
| C9-C10-C11 | 120.5 |
| C9-C10-C15 | 120.7 |
| C11-C10-C15 | 118.7 |
| C10-C11-C12 | 120.8 |